Bond dissociation enthalpies, computed (gas phase, 298.15 K, machine-learned potential, ±0.5 kcal/mol)

**CN(C)COC(=N)CP(C)C**

bond,radicals formed,bond dissociation enthalpy (kcal/mol)
C-O,CN(C)C[O] + CP(C)C[C]=N,98.0
C-H,[CH2]P(C)CC(=N)OCN(C)C + hydrogen atom ([H]),97.8
N-H,CN(C)COC(=[N])CP(C)C + hydrogen atom ([H]),97.7
C-H,CN(C)[CH]OC(=N)CP(C)C + hydrogen atom ([H]),97.0
C-H,[CH2]N(C)COC(=N)CP(C)C + hydrogen atom ([H]),93.7
C-H,CN(C)COC(=N)[CH]P(C)C + hydrogen atom ([H]),92.9
C-C,CN(C)CO[C]=N + [CH2]P(C)C,89.0
C-N,C[N]C + [CH2]OC(=N)CP(C)C,83.5
C-N,methyl radical ([CH3]) + C[N]COC(=N)CP(C)C,82.1
C-O,[CH2]N(C)C + CP(C)CC(=N)[O],75.8
C-P,C[P]CC(=N)OCN(C)C + methyl radical ([CH3]),75.1
C-P,[CH2]C(=N)OCN(C)C + C[P]C,68.6

**CC(=O)Oc1coc(S(C)(=O)=O)n1**

bond,radicals formed,bond dissociation enthalpy (kcal/mol)
C-H,CC(=O)Oc1[c]oc(S(C)(=O)=O)n1 + hydrogen atom ([H]),123.4
C-O,CC([O])=O + CS(=O)(=O)c1n[c]co1,106.6
C-H,[CH2]S(=O)(=O)c1nc(OC(C)=O)co1 + hydrogen atom ([H]),105.1
C-H,[CH2]C(=O)Oc1coc(S(C)(=O)=O)n1 + hydrogen atom ([H]),98.3
C-C,methyl radical ([CH3]) + CS(=O)(=O)c1nc(O[C]=O)co1,97.4
C-S,CC(=O)Oc1co[c]n1 + C[S](=O)=O,80.8
C-S,CC(=O)Oc1coc([S](=O)=O)n1 + methyl radical ([CH3]),74.6
C-O,acetyl radical (C[C]=O) + CS(=O)(=O)c1nc([O])co1,72.9

**C#CC1CCCC1NC(C)=O**

bond,radicals formed,bond dissociation enthalpy (kcal/mol)
C-H,[C]#CC1CCCC1NC(C)=O + hydrogen atom ([H]),132.4
C-C,[C]#C + CC(=O)NC1[CH]CCC1,123.1
N-H,C#CC1CCCC1[N]C(C)=O + hydrogen atom ([H]),107.1
C-H,C#CC1CCCC1NC([CH2])=O + hydrogen atom ([H]),98.4
C-H,C#CC1[CH]CCC1NC(C)=O + hydrogen atom ([H]),97.7
C-H,C#CC1CC[CH]C1NC(C)=O + hydrogen atom ([H]),97.1
C-N,C#CC1CCCC1[NH] + acetyl radical (C[C]=O),96.9
C-H,C#CC1C[CH]CC1NC(C)=O + hydrogen atom ([H]),96.8
C-N,C#CC1[CH]CCC1 + CC([NH])=O,95.6
C-H,C#CC1CCC[C]1NC(C)=O + hydrogen atom ([H]),92.3
C-C,C#CC1CCCC1N[C]=O + methyl radical ([CH3]),88.5
C-H,C#C[C]1CCCC1NC(C)=O + hydrogen atom ([H]),85.6

**N#CN(CO)C(=O)O**

bond,radicals formed,bond dissociation enthalpy (kcal/mol)
C-N,[C]#N + O=C(O)[N]CO,113.0
O-H,N#CN(CO)C([O])=O + hydrogen atom ([H]),111.8
C-O,N#CN([C]=O)CO + hydroxyl radical ([OH]),110.2
O-H,N#CN(C[O])C(=O)O + hydrogen atom ([H]),106.6
C-H,N#CN([CH]O)C(=O)O + hydrogen atom ([H]),95.4
C-O,[CH2]N(C#N)C(=O)O + hydroxyl radical ([OH]),94.0
C-N,N#C[N]C(=O)O + [CH2]O,86.9
C-N,N#C[N]CO + O=[C]O,86.5